Isomers of C12H23NS (computed, isolated molecules, 298.15 K, from a machine-learned potential, ±0.2 kcal/mol)

isomer                                 relative enthalpy (kcal/mol)
CC(C)(C)[C@@H]1CCC[C@H]2CNCS[C@@H]21   7.3
CC(C)(C)[C@@H]1CCC[C@H]2CNCS[C@H]21    3.6
CC(C)(C)[C@@H]1CCC[C@@H]2CNCS[C@H]21   1.8
CC(C)(C)[C@@H]1CCC[C@@H]2CNCS[C@@H]21  0.0